Computed conformers of O=C(O)CBCC(F)F (isolated molecules, atoms numbered as in the SMILES, hydrogens last, machine-learned potential, ±0.004 eV):

conformer	shape	ΔE (eV)
1	O1-C2-O3-H10 0°; O1-C2-C4-B5 81°; C2-C4-B5-C6 -2°; C4-B5-C6-C7 170°; B5-C6-C7-F8 -64°	0.000
2	O1-C2-O3-H10 0°; O1-C2-C4-B5 -88°; C2-C4-B5-C6 7°; C4-B5-C6-C7 166°; B5-C6-C7-F8 179°	0.005
3	O1-C2-O3-H10 -1°; O1-C2-C4-B5 97°; C2-C4-B5-C6 -158°; C4-B5-C6-C7 -155°; B5-C6-C7-F8 -179°	0.028
4	O1-C2-O3-H10 0°; O1-C2-C4-B5 92°; C2-C4-B5-C6 162°; C4-B5-C6-C7 154°; B5-C6-C7-F8 178°	0.038
5	O1-C2-O3-H10 2°; O1-C2-C4-B5 -101°; C2-C4-B5-C6 152°; C4-B5-C6-C7 161°; B5-C6-C7-F8 59°	0.059